## Calculated bond dissociation enthalpies (isolated molecules, 298.15 K, some bonds left out, machine-learned potential, ±0.02 eV)

### C=CC1CNC(C)C1

| bond | radicals formed | bond dissociation enthalpy (eV) |
| --- | --- | --- |
| C-C | vinyl radical, [CH]=C + CC1C[CH]CN1 | 4.255 |
| C-C | C=CC1C[CH]NC1 + methyl radical, [CH3] | 3.557 |
| C-H | [CH]=CC1CNC(C)C1 + hydrogen atom, [H] | 4.818 |
| C-H | C=[C]C1CNC(C)C1 + hydrogen atom, [H] | 4.669 |
| C-H | C=C[C]1CNC(C)C1 + hydrogen atom, [H] | 3.555 |
| C-H | C=CC1[CH]NC(C)C1 + hydrogen atom, [H] | 3.989 |
| N-H | C=CC1C[N]C(C)C1 + hydrogen atom, [H] | 3.984 |
| C-H | C=CC1CN[C](C)C1 + hydrogen atom, [H] | 3.917 |
| C-H | [CH2]C1CC(C=C)CN1 + hydrogen atom, [H] | 4.414 |
| C-H | C=CC1[CH]C(C)NC1 + hydrogen atom, [H] | 4.245 |

### O=C(NCS)NCCO

| bond | radicals formed | bond dissociation enthalpy (eV) |
| --- | --- | --- |
| C-N | O=[C]NCCO + [NH]CS | 4.111 |
| C-N | [NH]C(=O)NCCO + [CH2]S | 3.727 |
| C-S | [CH2]NC(=O)NCCO + sulfanyl radical, [SH] | 2.998 |
| C-N | O=[C]NCS + [NH]CCO | 4.136 |
| C-N | [NH]C(=O)NCS + [CH2]CO | 4.038 |
| C-C | [CH2]NC(=O)NCS + [CH2]O | 3.551 |
| C-O | [CH2]CNC(=O)NCS + hydroxyl radical, [OH] | 4.160 |
| N-H | O=C([N]CS)NCCO + hydrogen atom, [H] | 4.388 |
| C-H | O=C(N[CH]S)NCCO + hydrogen atom, [H] | 4.023 |
| S-H | O=C(NC[S])NCCO + hydrogen atom, [H] | 3.819 |
| N-H | O=C([N]CCO)NCS + hydrogen atom, [H] | 4.601 |
| C-H | O=C(N[CH]CO)NCS + hydrogen atom, [H] | 4.042 |
| C-H | O=C(NCS)NC[CH]O + hydrogen atom, [H] | 4.098 |
| O-H | [O]CCNC(=O)NCS + hydrogen atom, [H] | 4.545 |

### CCC(O)(S)C#N

| bond | radicals formed | bond dissociation enthalpy (eV) |
| --- | --- | --- |
| C-C | methyl radical, [CH3] + [CH2]C(O)(S)C#N | 4.039 |
| C-C | ethyl radical, [CH2]C + N#C[C](O)S | 3.361 |
| C-O | CC[C](S)C#N + hydroxyl radical, [OH] | 3.483 |
| C-S | CC[C](O)C#N + sulfanyl radical, [SH] | 2.612 |
| C-C | CC[C](O)S + [C]#N | 4.669 |
| C-H | [CH2]CC(O)(S)C#N + hydrogen atom, [H] | 4.438 |
| C-H | C[CH]C(O)(S)C#N + hydrogen atom, [H] | 4.302 |
| O-H | CCC([O])(S)C#N + hydrogen atom, [H] | 4.511 |
| S-H | CCC(O)([S])C#N + hydrogen atom, [H] | 3.851 |

### CS(=O)(=O)CC=CCS

| bond | radicals formed | bond dissociation enthalpy (eV) |
| --- | --- | --- |
| C-S | methyl radical, [CH3] + O=[S](=O)CC=CCS | 3.140 |
| C-S | C[S](=O)=O + [CH2]C=CCS | 2.516 |
| C-C | [CH2]S(C)(=O)=O + [CH]=CCS | 4.569 |
| C-C | [CH]=CCS(C)(=O)=O + [CH2]S | 4.159 |
| C-S | [CH2]C=CCS(C)(=O)=O + sulfanyl radical, [SH] | 2.610 |
| C-H | [CH2]S(=O)(=O)CC=CCS + hydrogen atom, [H] | 4.530 |
| C-H | CS(=O)(=O)[CH]C=CCS + hydrogen atom, [H] | 3.793 |
| C-H | CS(=O)(=O)C[C]=CCS + hydrogen atom, [H] | 4.738 |
| C-H | CS(=O)(=O)CC=[C]CS + hydrogen atom, [H] | 4.715 |
| C-H | CS(=O)(=O)CC=C[CH]S + hydrogen atom, [H] | 3.576 |
| S-H | CS(=O)(=O)CC=CC[S] + hydrogen atom, [H] | 3.799 |

### O=CC1CCN(O)CC1

| bond | radicals formed | bond dissociation enthalpy (eV) |
| --- | --- | --- |
| C-C | formyl radical, [CH]=O + ON1CC[CH]CC1 | 3.587 |
| N-O | O=CC1CC[N]CC1 + hydroxyl radical, [OH] | 2.768 |
| C-H | O=[C]C1CCN(O)CC1 + hydrogen atom, [H] | 3.873 |
| C-H | O=C[C]1CCN(O)CC1 + hydrogen atom, [H] | 3.776 |
| C-H | O=CC1[CH]CN(O)CC1 + hydrogen atom, [H] | 4.364 |
| C-H | O=CC1C[CH]N(O)CC1 + hydrogen atom, [H] | 4.125 |
| O-H | [O]N1CCC(C=O)CC1 + hydrogen atom, [H] | 3.271 |

### NCCCCOO

| bond | radicals formed | bond dissociation enthalpy (eV) |
| --- | --- | --- |
| C-N | amino radical, [NH2] + [CH2]CCCOO | 3.712 |
| C-C | [CH2]N + [CH2]CCOO | 3.544 |
| C-C | [CH2]CN + [CH2]COO | 3.901 |
| C-O | [CH2]CCCN + [O]O | 3.049 |
| O-O | NCCCC[O] + hydroxyl radical, [OH] | 1.893 |
| N-H | [NH]CCCCOO + hydrogen atom, [H] | 4.286 |
| C-H | N[CH]CCCOO + hydrogen atom, [H] | 3.842 |
| C-H | NC[CH]CCOO + hydrogen atom, [H] | 4.290 |
| C-H | NCC[CH]COO + hydrogen atom, [H] | 4.082 |
| O-H | NCCCCO[O] + hydrogen atom, [H] | 3.668 |

### C#CCC(C)CCN

| bond | radicals formed | bond dissociation enthalpy (eV) |
| --- | --- | --- |
| C-C | [C]#C + [CH2]C(C)CCN | 5.462 |
| C-C | C#C[CH2] + C[CH]CCN | 3.346 |
| C-C | C#CC[CH]CCN + methyl radical, [CH3] | 3.858 |
| C-C | C#CC[CH]C + [CH2]CN | 3.854 |
| C-C | C#CCC([CH2])C + [CH2]N | 3.552 |
| C-N | C#CCC(C)C[CH2] + amino radical, [NH2] | 3.692 |
| C-H | [C]#CCC(C)CCN + hydrogen atom, [H] | 5.769 |
| C-H | C#C[CH]C(C)CCN + hydrogen atom, [H] | 3.870 |
| C-H | C#CC[C](C)CCN + hydrogen atom, [H] | 4.244 |
| C-H | C#CCC([CH2])CCN + hydrogen atom, [H] | 4.416 |
| C-H | C#CCC(C)[CH]CN + hydrogen atom, [H] | 4.330 |
| C-H | C#CCC(C)C[CH]N + hydrogen atom, [H] | 3.963 |
| N-H | C#CCC(C)CC[NH] + hydrogen atom, [H] | 4.311 |

### O=C=CC=CC1CCC1

| bond | radicals formed | bond dissociation enthalpy (eV) |
| --- | --- | --- |
| C-C | [CH]=C=O + [CH]=CC1CCC1 | 4.656 |
| C-C | [CH]=CC=C=O + [CH]1CCC1 | 4.481 |
| C-H | O=C=[C]C=CC1CCC1 + hydrogen atom, [H] | 4.095 |
| C-H | O=C=C[C]=CC1CCC1 + hydrogen atom, [H] | 4.597 |
| C-H | O=C=CC=[C]C1CCC1 + hydrogen atom, [H] | 4.746 |
| C-H | O=C=CC=C[C]1CCC1 + hydrogen atom, [H] | 3.577 |
| C-H | O=C=CC=CC1[CH]CC1 + hydrogen atom, [H] | 4.362 |
| C-H | O=C=CC=CC1C[CH]C1 + hydrogen atom, [H] | 4.351 |